## Conformers, calculated (gas phase, atoms numbered as in the SMILES, hydrogens last, ±0.004 eV)

### CN(C)CC(C)(C)n1cncn1

conformer: shape | energy above the lowest (eV)
1: C1-N2-C4-C5 -135°; N2-C4-C5-C6 60°; C4-C5-N8-C9 100° | 0.000
2: C1-N2-C4-C5 -117°; N2-C4-C5-C6 -61°; C4-C5-N8-C9 -119° | 0.066
3: C1-N2-C4-C5 -123°; N2-C4-C5-C6 -60°; C4-C5-N8-C9 -1° | 0.126

### CN(C)C[C@](C)(CCl)c1ccccc1CNC(=O)c1cn[nH]c1

1: C1-N2-C4-C5 -136°; N2-C4-C5-C6 173°; C4-C5-C7-Cl8 177°; C4-C5-C9-C10 -98°; C13-C14-C15-N16 -82° | 0.000
2: C1-N2-C4-C5 121°; N2-C4-C5-C6 61°; C4-C5-C7-Cl8 -70°; C4-C5-C9-C10 -8°; C13-C14-C15-N16 83° | 0.008
3: C1-N2-C4-C5 120°; N2-C4-C5-C6 57°; C4-C5-C7-Cl8 -66°; C4-C5-C9-C10 6°; C13-C14-C15-N16 -82° | 0.064
4: C1-N2-C4-C5 -102°; N2-C4-C5-C6 50°; C4-C5-C7-Cl8 175°; C4-C5-C9-C10 107°; C13-C14-C15-N16 82° | 0.099
5: C1-N2-C4-C5 125°; N2-C4-C5-C6 51°; C4-C5-C7-Cl8 -172°; C4-C5-C9-C10 -137°; C13-C14-C15-N16 -113° | 0.107

### CN(C)C[C@H](F)O[C@H]1CCCN(CO)CC[C@@]1(Cl)CN

1: C1-N2-C4-C5 -157°; N2-C4-C5-F6 -173°; C4-C5-O7-C8 -108°; C5-O7-C8-C9 125°; C11-N12-C13-O14 -68° | 0.000
2: C1-N2-C4-C5 68°; N2-C4-C5-F6 175°; C4-C5-O7-C8 -179°; C5-O7-C8-C9 65°; C11-N12-C13-O14 66°; hydrogen bond N20-H···O7 2.19 Å | 0.002
3: C1-N2-C4-C5 84°; N2-C4-C5-F6 -66°; C4-C5-O7-C8 -132°; C5-O7-C8-C9 121°; C11-N12-C13-O14 -68° | 0.006
4: C1-N2-C4-C5 -152°; N2-C4-C5-F6 -66°; C4-C5-O7-C8 68°; C5-O7-C8-C9 101°; C11-N12-C13-O14 174°; hydrogen bond O14-H···N20 1.96 Å | 0.037

### CN(C)C[C@H](F)O[C@@H]1CCCN(CO)CC[C@@]1(Cl)CN

1: C1-N2-C4-C5 64°; N2-C4-C5-F6 -75°; C4-C5-O7-C8 -177°; C5-O7-C8-C9 -97°; C11-N12-C13-O14 -72°; hydrogen bond N20-H···O7 2.22 Å | 0.000
2: C1-N2-C4-C5 -91°; N2-C4-C5-F6 -171°; C4-C5-O7-C8 -169°; C5-O7-C8-C9 -105°; C11-N12-C13-O14 -69° | 0.064
3: C1-N2-C4-C5 -66°; N2-C4-C5-F6 -57°; C4-C5-O7-C8 -138°; C5-O7-C8-C9 58°; C11-N12-C13-O14 164° | 0.158
4: C1-N2-C4-C5 86°; N2-C4-C5-F6 -66°; C4-C5-O7-C8 -166°; C5-O7-C8-C9 -120°; C11-N12-C13-O14 161° | 0.181
5: C1-N2-C4-C5 -158°; N2-C4-C5-F6 -173°; C4-C5-O7-C8 -173°; C5-O7-C8-C9 -124°; C11-N12-C13-O14 -70° | 0.195

### CN(C)C[C@H](N)OCN(N)[C@@H]1C[C@H](N[C@H]2SCC[C@H]2Cl)C1

1: C1-N2-C4-C5 -156°; N2-C4-C5-N6 -152°; C4-C5-N6-H31 -174°; C4-C5-O7-C8 -62°; C5-O7-C8-N9 93° | 0.000
2: C1-N2-C4-C5 -179°; N2-C4-C5-N6 175°; C4-C5-N6-H31 163°; C4-C5-O7-C8 69°; C5-O7-C8-N9 -115°; hydrogen bond N10-H···N2 2.18 Å | 0.005
3: C1-N2-C4-C5 142°; N2-C4-C5-N6 176°; C4-C5-N6-H31 175°; C4-C5-O7-C8 -100°; C5-O7-C8-N9 -116° | 0.095
4: C1-N2-C4-C5 67°; N2-C4-C5-N6 -78°; C4-C5-N6-H31 -59°; C4-C5-O7-C8 -88°; C5-O7-C8-N9 170° | 0.099
5: C1-N2-C4-C5 72°; N2-C4-C5-N6 -86°; C4-C5-N6-H31 180°; C4-C5-O7-C8 -87°; C5-O7-C8-N9 -77° | 0.104

### CN(C)C[C@H](N)OCN(N)[C@@H]1C[C@H](N[C@H]2SCC[C@@H]2Cl)C1

1: C1-N2-C4-C5 -155°; N2-C4-C5-N6 -161°; C4-C5-N6-H31 -58°; C4-C5-O7-C8 -147°; C5-O7-C8-N9 -70° | 0.000
2: C1-N2-C4-C5 52°; N2-C4-C5-N6 -178°; C4-C5-N6-H31 -60°; C4-C5-O7-C8 -160°; C5-O7-C8-N9 -135° | 0.040
3: C1-N2-C4-C5 71°; N2-C4-C5-N6 -74°; C4-C5-N6-H31 -59°; C4-C5-O7-C8 -88°; C5-O7-C8-N9 169° | 0.089
4: C1-N2-C4-C5 -55°; N2-C4-C5-N6 -63°; C4-C5-N6-H31 -58°; C4-C5-O7-C8 -108°; C5-O7-C8-N9 72° | 0.101
5: C1-N2-C4-C5 -75°; N2-C4-C5-N6 -59°; C4-C5-N6-H31 59°; C4-C5-O7-C8 -161°; C5-O7-C8-N9 104° | 0.117